Enthalpies of isomers of C8H11NO3S, calculated (isolated molecules, 298.15 K, from a machine-learned potential, ±2 kJ/mol)

{"isomer": "N[C@@](O)(CC(=O)O)Cc1cccs1", "enthalpy_above_the_lowest_of_these_kj_per_mol": 0.0}
{"isomer": "CC(=O)NCC(O)(O)c1cccs1", "enthalpy_above_the_lowest_of_these_kj_per_mol": 12.0}
{"isomer": "N[C@@](O)(CCC(=O)O)c1cccs1", "enthalpy_above_the_lowest_of_these_kj_per_mol": 12.1}
{"isomer": "CO[C@@](O)(Cc1cccs1)C(N)=O", "enthalpy_above_the_lowest_of_these_kj_per_mol": 47.4}
{"isomer": "COC(=O)C[C@@](N)(O)c1cccs1", "enthalpy_above_the_lowest_of_these_kj_per_mol": 50.9}
{"isomer": "C=C[C@@H](S/C=C\\C(=O)OC)C(N)=O", "enthalpy_above_the_lowest_of_these_kj_per_mol": 120.1}